Effects of one substituent, calculated (isolated molecules, 298.15 K, from a machine-learned potential, ±0.6 kcal/mol)

Bond dissociation enthalpy:

substituent	molecule	product	bond dissociation enthalpy (kcal/mol)
H	C=CNCC(=O)O	[CH2]NC=C + O=[C]O	84.2
4-nitrophenyl	C=CNC(C(=O)O)c1ccc([N+](=O)[O-])cc1	C=CN[CH]c1ccc([N+](=O)[O-])cc1 + O=[C]O	70.6
vinyl	C=CNC(C=C)C(=O)O	C=C[CH]NC=C + O=[C]O	70.4
methoxycarbonyl	C=CNC(C(=O)O)C(=O)OC	C=CN[CH]C(=O)OC + O=[C]O	68.5
4-(trifluoromethyl)phenyl	C=CNC(C(=O)O)c1ccc(C(F)(F)F)cc1	C=CN[CH]c1ccc(C(F)(F)F)cc1 + O=[C]O	72.1

substituent	molecule	product	bond dissociation enthalpy (kcal/mol)
vinyl	C=CCC#CCCc1ccccc1	[CH2]C=C + [C]#CCCc1ccccc1	110.4
carbamoyl	NC(=O)CC#CCCc1ccccc1	[CH2]C(N)=O + [C]#CCCc1ccccc1	124.0
hydroxy	OCC#CCCc1ccccc1	[CH2]O + [C]#CCCc1ccccc1	120.1
ethyl	CCCC#CCCc1ccccc1	[CH2]CC + [C]#CCCc1ccccc1	125.5
nitro	O=[N+]([O-])CC#CCCc1ccccc1	[CH2][N+](=O)[O-] + [C]#CCCc1ccccc1	121.9

Deprotonation enthalpy:

substituent	molecule	product	deprotonation enthalpy (kcal/mol)
ethynyl	C#Cc1cccc(C(=O)NCCl)c1	C#Cc1cccc(C(=O)[N-]CCl)c1	339.4
hydroxymethyl	O=C(NCCl)c1cccc(CO)c1	O=C([N-]CCl)c1cccc(CO)c1	339.8
methoxy	COc1cccc(C(=O)NCCl)c1	COc1cccc(C(=O)[N-]CCl)c1	342.0
cyclopropyl	O=C(NCCl)c1cccc(C2CC2)c1	O=C([N-]CCl)c1cccc(C2CC2)c1	342.4
hydroxy	O=C(NCCl)c1cccc(O)c1	O=C([N-]CCl)c1cccc(O)c1	340.9